Calculated heats of reaction (gas phase, 298.15 K, ±2 to 5 kJ/mol)

reaction: ΔH (kJ/mol)
- CCC(c1ccncn1)C(CCP(C)c1ccccc1)OC + nitric acid, O[N+](=O)[O-] → CCC(c1ccnc([N+](=O)[O-])n1)C(CCP(C)c1ccccc1)OC + water, O: -100.5
- CCC(c1ccncn1)C(CCP(C)c1ccccc1)OC + nitric acid, O[N+](=O)[O-] → CCC(c1ccncn1)C(CCP(C)c1ccc([N+](=O)[O-])cc1)OC + water, O: -116.1
- CCC(c1ccncn1)C(CCP(C)c1ccccc1)OC + chlorine, ClCl → COC(CCP(C)c1ccccc1)C(c1ccncn1)C(C)Cl + hydrogen chloride, Cl: -122.5
- CCC(c1ccncn1)C(CCP(C)c1ccccc1)OC + methane, C → CCC(c1ccncn1)C(C)OC + CCP(C)c1ccccc1: 20.0
- CCC1(B(O)O)CCC1 + hydrogen, [H][H] → CCC(C)(CC)B(O)O: -135.9
- CCC1(B(O)O)CCC1 + methane, C → ethane, CC + CC1(B(O)O)CCC1: 24.4
- CCC1(B(O)O)CCC1 + chlorine, ClCl → OB(O)C1(CCCl)CCC1 + hydrogen chloride, Cl: -120.0
- CCC1(B(O)O)CCC1 + chlorine, ClCl → CC(Cl)C1(B(O)O)CCC1 + hydrogen chloride, Cl: -136.5
- CCC1(Br)CCC1CF + hydrogen, [H][H] → CCC(Br)C(CC)CF: -128.7
- CCC1(Br)CCC1CF + hydrogen chloride, Cl → CCC1(Cl)CCC1CF + hydrogen bromide, Br: 6.6
- CCC1(Br)CCC1CF → CCC1=C(CF)CC1 + hydrogen bromide, Br: 86.6
- CCC1(Br)CCC1CF + methane, C → CCC1(Br)CCC1C + fluoromethane, CF: 21.8